# Geometry of C[S@@](=O)[C@H]1CC[C@H]1c1ccc([N+](=O)[O-])cc1, C11H13NO3S (computed, gas phase, Å, at the energy minimum)

29
C[S@@](=O)[C@H]1CC[C@H]1c1ccc([N+](=O)[O-])cc1 C11H13NO3S
H 1.2193 -0.0324 -3.3065
H -0.2630 0.7241 -2.6661
S -2.3366 -1.0291 -0.9786
C -0.7258 -1.6472 -1.5014
C 1.6730 0.3344 2.1557
H 0.0104 3.1483 1.2427
H -0.0182 -2.2114 -3.4942
C 1.4868 -0.4064 0.9976
H -0.3661 1.7861 -0.7979
H 1.9131 -1.3990 0.9303
H -3.1050 -0.9123 1.2307
C 0.4157 2.1527 1.1554
O 0.8753 3.5435 3.4367
H -1.9804 -2.2764 1.0215
C 0.7552 0.1003 -0.0807
H 1.3883 -1.4710 -1.3339
N 1.3151 2.4034 3.4306
C 0.2283 1.3902 0.0104
H 2.2283 -0.0489 2.9969
H -1.4795 -1.2043 -3.5790
C 1.1282 1.6075 2.2119
C -2.1572 -1.2251 0.7994
C -0.5654 -1.3983 -3.0217
C 0.3312 -0.1846 -2.6985
H -1.3503 -0.6016 1.1730
O -2.3920 0.4280 -1.2649
C 0.5534 -0.7673 -1.2873
H -0.6804 -2.6792 -1.1497
O 1.8982 1.8762 4.3674

Rotational constants (GHz): 1.051, 0.258, 0.245